## Conformers of CC(=O)S[C@H]1CN[C@@H](NO)[C@]1([C@@H](C)CF)[N+](=O)[O-], computed (isolated molecules, atoms numbered as in the SMILES, hydrogens last, machine-learned potential, ±0.4 kJ/mol)

{"conformer": "1", "shape": "C1-C2-S4-C5 179°; C2-S4-C5-C6 97°; N7-C8-N9-O10 44°; C8-N9-O10-H28 -43°; C8-C11-C12-C13 176°; hydrogen bond O10-H···N7 2.11 Å", "relative_energy_kj_per_mol": 0.0}
{"conformer": "2", "shape": "C1-C2-S4-C5 -179°; C2-S4-C5-C6 68°; N7-C8-N9-O10 -58°; C8-N9-O10-H28 -124°; C8-C11-C12-C13 -174°", "relative_energy_kj_per_mol": 1.0}
{"conformer": "3", "shape": "C1-C2-S4-C5 -179°; C2-S4-C5-C6 118°; N7-C8-N9-O10 -158°; C8-N9-O10-H28 -127°; C8-C11-C12-C13 -179°", "relative_energy_kj_per_mol": 3.0}
{"conformer": "4", "shape": "C1-C2-S4-C5 -176°; C2-S4-C5-C6 114°; N7-C8-N9-O10 45°; C8-N9-O10-H28 131°; C8-C11-C12-C13 173°; hydrogen bond N7-H···O10 2.16 Å", "relative_energy_kj_per_mol": 14.8}
{"conformer": "5", "shape": "C1-C2-S4-C5 175°; C2-S4-C5-C6 -60°; N7-C8-N9-O10 -149°; C8-N9-O10-H28 121°; C8-C11-C12-C13 -169°; hydrogen bond N9-H···O3 1.93 Å", "relative_energy_kj_per_mol": 18.4}